# Computed reaction enthalpies from bond strengths (isolated molecules, 298.15 K, bond dissociation enthalpies in kJ/mol, from a machine-learned potential, ±2 kJ/mol)

CC(=O)OCC(C)C(=O)OO + OO → CC(=O)OO + CC(CO)C(=O)OO; broken O-C in CC(=O)OCC(C)C(=O)OO 375, O-O in OO 210; formed O-O in CC(=O)OO 192, C-O in CC(CO)C(=O)OO 402; ΔH 585 - 594 = -9 kJ/mol

CC(=O)OCC(C)N[N+](=O)[O-] + S → CC(=O)S + CC(CO)N[N+](=O)[O-]; broken C-O in CC(=O)OCC(C)N[N+](=O)[O-] 419, S-H in S 380; formed C-S in CC(=O)S 310, O-H in CC(CO)N[N+](=O)[O-] 442; ΔH 799 - 752 = 47 kJ/mol

CC(=O)OCC(C)O + [H][H] → CCCOC(C)=O + O; broken C-O in CC(=O)OCC(C)O 405, H-H in [H][H] 435; formed C-H in CCCOC(C)=O 416, O-H in O 496; ΔH 840 - 912 = -72 kJ/mol